Geometry (calculated, isolated molecules, Å, at the energy minimum)

CC(=O)N(c1cn[nH]c1)c1cc(C)cc2ccccc12, C16H15N3O

35
C16H15N3O
C -0.952 1.920 -2.122
C -0.116 2.434 -0.977
O 0.044 3.624 -0.772
N 0.464 1.480 -0.173
C 1.231 1.831 0.954
C 1.838 0.917 1.843
N 2.491 1.548 2.813
N 2.305 2.847 2.548
C 1.555 3.082 1.445
C 0.227 0.084 -0.379
C 1.060 -0.633 -1.194
C 0.860 -2.019 -1.412
C 1.792 -2.761 -2.326
C -0.187 -2.639 -0.779
C -1.063 -1.928 0.080
C -2.146 -2.566 0.734
C -2.979 -1.857 1.561
C -2.767 -0.478 1.775
C -1.728 0.169 1.155
C -0.858 -0.541 0.294
H -0.337 1.375 -2.836
H -1.402 2.780 -2.607
H -1.728 1.240 -1.774
H 1.822 -0.158 1.813
H 2.712 3.530 3.157
H 1.315 4.066 1.096
H 1.886 -0.125 -1.675
H 2.827 -2.635 -2.009
H 1.564 -3.824 -2.341
H 1.715 -2.382 -3.346
H -0.358 -3.698 -0.929
H -2.304 -3.623 0.569
H -3.801 -2.354 2.057
H -3.426 0.069 2.434
H -1.558 1.223 1.324

Rotational constants (GHz): 0.464, 0.274, 0.253

CC(=O)N(c1cnnc(N)c1)[C@H](S)C[C@@H](CN)CO, C11H19N5O2S

38
C11H19N5O2S
C -1.853 -2.996 -1.289
C -2.145 -1.614 -0.764
O -3.273 -1.265 -0.473
N -1.082 -0.734 -0.630
C 0.205 -1.035 -1.143
C 0.997 -2.024 -0.535
N 2.211 -2.337 -0.952
N 2.749 -1.691 -1.986
C 2.044 -0.744 -2.604
N 2.640 -0.176 -3.703
C 0.744 -0.372 -2.217
C -1.423 0.634 -0.248
S -2.027 1.651 -1.649
C -0.280 1.375 0.425
C 0.259 0.682 1.677
C 1.418 1.481 2.272
N 0.974 2.790 2.777
C -0.835 0.425 2.714
O -1.587 1.581 3.022
H -2.802 -3.445 -1.560
H -1.190 -2.975 -2.152
H -1.381 -3.606 -0.521
H 0.634 -2.574 0.322
H 3.629 -0.353 -3.769
H 2.356 0.755 -3.948
H 0.188 0.388 -2.747
H -2.260 0.551 0.436
H -3.161 0.958 -1.810
H -0.681 2.352 0.696
H 0.538 1.542 -0.281
H 0.673 -0.291 1.398
H 1.820 0.926 3.120
H 2.219 1.564 1.530
H 0.849 3.441 2.013
H 1.683 3.189 3.377
H -1.543 -0.317 2.343
H -0.371 0.007 3.615
H -0.933 2.260 3.241

Rotational constants (GHz): 0.393, 0.269, 0.221

CC(=O)N(c1cnncn1)S(=O)(=O)c1ccccc1NN, C11H12N6O3S

33
C11H12N6O3S
C -1.771 -0.928 2.411
C -1.476 -0.315 1.070
O -2.006 -0.685 0.049
N -0.576 0.766 1.053
C 0.338 0.977 2.114
C 0.467 2.235 2.720
N 1.306 2.429 3.722
N 2.035 1.394 4.157
C 1.875 0.227 3.554
N 1.053 -0.046 2.528
S -0.290 1.593 -0.424
O -1.564 1.995 -0.915
O 0.682 2.567 -0.054
C 0.445 0.398 -1.451
C 1.812 0.179 -1.214
C 2.491 -0.805 -1.897
C 1.791 -1.583 -2.826
C 0.454 -1.368 -3.079
C -0.263 -0.358 -2.408
N -1.573 -0.111 -2.740
N -2.310 -1.231 -3.189
H -0.997 -1.651 2.658
H -2.727 -1.435 2.330
H -1.805 -0.182 3.201
H -0.109 3.086 2.390
H 2.477 -0.587 3.930
H 2.321 0.800 -0.491
H 3.542 -0.969 -1.716
H 2.307 -2.364 -3.368
H -0.081 -1.966 -3.799
H -2.057 0.481 -2.082
H -2.789 -1.645 -2.395
H -3.003 -0.897 -3.842

Rotational constants (GHz): 0.528, 0.226, 0.207

CC(=O)N(c1nc[nH]n1)[C@H](C)CC(N)=O, C8H13N5O2

28
C8H13N5O2
C -2.267 1.775 0.665
C -1.624 0.700 -0.170
O -2.067 0.377 -1.263
N -0.509 0.084 0.338
C 0.121 0.532 1.500
N 1.320 1.176 1.481
C 1.542 1.405 2.758
N 0.525 0.930 3.493
N -0.399 0.347 2.701
C 0.149 -0.920 -0.514
C 1.031 -1.854 0.292
C 0.917 -0.258 -1.674
C 0.784 -1.094 -2.929
N -0.442 -1.003 -3.508
O 1.680 -1.792 -3.366
H -3.054 2.227 0.072
H -1.539 2.532 0.954
H -2.682 1.350 1.576
H 2.399 1.900 3.181
H 0.393 0.949 4.488
H -0.675 -1.494 -0.934
H 0.465 -2.349 1.080
H 1.435 -2.610 -0.380
H 1.870 -1.320 0.736
H 0.499 0.730 -1.862
H 1.971 -0.154 -1.428
H -1.192 -0.538 -3.020
H -0.651 -1.626 -4.266

Rotational constants (GHz): 1.070, 0.405, 0.326